# Enthalpies of homolysis, calculated (gas phase, 298.15 K, from a machine-learned potential, ±2 kJ/mol)

## CC=CC=CNC(C)=O

| bond | radicals formed | enthalpy of homolysis (kJ/mol) |
| --- | --- | --- |
| C-C | [CH]=CC + [CH]=CNC(C)=O | 493.5 |
| C-N | [CH]=CC=CC + CC([NH])=O | 464.1 |
| C-H | CC=CC=[C]NC(C)=O + [H] (hydrogen atom) | 459.6 |
| C-H | C[C]=CC=CNC(C)=O + [H] (hydrogen atom) | 455.4 |
| C-H | CC=C[C]=CNC(C)=O + [H] (hydrogen atom) | 435.2 |
| C-C | [CH3] (methyl radical) + [CH]=CC=CNC(C)=O | 428.0 |
| C-H | CC=[C]C=CNC(C)=O + [H] (hydrogen atom) | 413.9 |
| C-H | [CH2]C(=O)NC=CC=CC + [H] (hydrogen atom) | 408.8 |
| C-C | CC=CC=CN[C]=O + [CH3] (methyl radical) | 373.2 |
| N-H | CC=CC=C[N]C(C)=O + [H] (hydrogen atom) | 364.9 |
| C-H | [CH2]C=CC=CNC(C)=O + [H] (hydrogen atom) | 339.0 |
| C-N | CC=CC=C[NH] + C[C]=O (acetyl radical) | 314.8 |

## CC=CC=Cc1ccc(C(F)(F)F)cc1

| bond | radicals formed | enthalpy of homolysis (kJ/mol) |
| --- | --- | --- |
| C-C | [CH]=CC=CC + FC(F)(F)c1cc[c]cc1 | 496.1 |
| C-C | [CH]=CC + [CH]=Cc1ccc(C(F)(F)F)cc1 | 492.5 |
| C-F | CC=CC=Cc1ccc([C](F)F)cc1 + [F] (fluorine atom) | 489.4 |
| C-H | CC=CC=Cc1c[c]c(C(F)(F)F)cc1 + [H] (hydrogen atom) | 476.0 |
| C-H | CC=CC=Cc1[c]cc(C(F)(F)F)cc1 + [H] (hydrogen atom) | 470.7 |
| C-C | CC=CC=Cc1cc[c]cc1 + F[C](F)F | 464.7 |
| C-H | C[C]=CC=Cc1ccc(C(F)(F)F)cc1 + [H] (hydrogen atom) | 455.3 |
| C-H | CC=CC=[C]c1ccc(C(F)(F)F)cc1 + [H] (hydrogen atom) | 440.5 |
| C-C | [CH3] (methyl radical) + [CH]=CC=Cc1ccc(C(F)(F)F)cc1 | 430.1 |
| C-H | CC=C[C]=Cc1ccc(C(F)(F)F)cc1 + [H] (hydrogen atom) | 426.1 |
| C-H | CC=[C]C=Cc1ccc(C(F)(F)F)cc1 + [H] (hydrogen atom) | 409.8 |
| C-H | [CH2]C=CC=Cc1ccc(C(F)(F)F)cc1 + [H] (hydrogen atom) | 333.4 |

## CC=CC=Cc1ccc(F)cc1

| bond | radicals formed | enthalpy of homolysis (kJ/mol) |
| --- | --- | --- |
| C-F | CC=CC=Cc1cc[c]cc1 + [F] (fluorine atom) | 530.0 |
| C-C | [CH]=CC=CC + Fc1cc[c]cc1 | 496.5 |
| C-C | [CH]=CC + [CH]=Cc1ccc(F)cc1 | 491.4 |
| C-H | CC=CC=Cc1c[c]c(F)cc1 + [H] (hydrogen atom) | 480.8 |
| C-H | CC=CC=Cc1[c]cc(F)cc1 + [H] (hydrogen atom) | 469.7 |
| C-H | C[C]=CC=Cc1ccc(F)cc1 + [H] (hydrogen atom) | 455.3 |
| C-H | CC=CC=[C]c1ccc(F)cc1 + [H] (hydrogen atom) | 442.9 |
| C-C | [CH3] (methyl radical) + [CH]=CC=Cc1ccc(F)cc1 | 429.3 |
| C-H | CC=C[C]=Cc1ccc(F)cc1 + [H] (hydrogen atom) | 425.8 |
| C-H | CC=[C]C=Cc1ccc(F)cc1 + [H] (hydrogen atom) | 414.4 |
| C-H | [CH2]C=CC=Cc1ccc(F)cc1 + [H] (hydrogen atom) | 333.5 |